Calculated bond lengths and angles (gas phase, atoms numbered as in the SMILES, hydrogens last)

CC(=O)NC(=O)[C@@H]1C[C@@H]1/N=C/c1ccc(C#N)cc1S(C)(=O)=O:

bond,length (Å)
C1-C2,1.496
C2=O3,1.215
C2-N4,1.394
N4-C5,1.381
C5=O6,1.212
C5-C7,1.497
C7-C8,1.507
C8-C9,1.498
C9-N10,1.419
N10=C11,1.275
C11-C12,1.477
C12:C13,1.399
C13:C14,1.384
C14:C15,1.396
C15-C16,1.435
C16#N17,1.158
C15:C18,1.394
C18:C19,1.389
C19-S20,1.781
S20-C21,1.766
S20=O22,1.430
S20=O23,1.434
C9-C7,1.526
C19:C12,1.406

angle,value (degrees)
C1-C2-O3,123.5
C1-C2-N4,118.9
O3-C2-N4,117.6
C2-N4-C5,129.2
N4-C5-O6,124.4
N4-C5-C7,115.4
O6-C5-C7,120.3
C5-C7-C8,121.8
C5-C7-C9,125.8
C8-C7-C9,59.2
C7-C8-C9,61.0
C8-C9-N10,116.4
C8-C9-C7,59.8
N10-C9-C7,118.4

CC(=O)NC(=O)[C@@H]1C[C@H]1/N=C/c1ccc(C#N)cc1S(C)(=O)=O:

bond,length (Å)
C1-C2,1.496
C2=O3,1.209
C2-N4,1.403
N4-C5,1.382
C5=O6,1.213
C5-C7,1.485
C7-C8,1.503
C8-C9,1.490
C9-N10,1.417
N10=C11,1.276
C11-C12,1.477
C12:C13,1.399
C13:C14,1.383
C14:C15,1.397
C15-C16,1.434
C16#N17,1.158
C15:C18,1.393
C18:C19,1.390
C19-S20,1.781
S20-C21,1.766
S20=O22,1.431
S20=O23,1.433
C9-C7,1.521
C19:C12,1.405

angle,value (degrees)
C1-C2-O3,123.8
C1-C2-N4,118.5
O3-C2-N4,117.6
C2-N4-C5,129.7
N4-C5-O6,124.0
N4-C5-C7,113.7
O6-C5-C7,122.4
C5-C7-C8,117.2
C5-C7-C9,115.6
C8-C7-C9,59.0
C7-C8-C9,61.1
C8-C9-N10,117.0
C8-C9-C7,59.9
N10-C9-C7,115.0

CC(=O)NC(=O)[C@@H]1CC[C@]2(O)CS[C@H](OCC(F)F)N[C@@H]2C1:

bond,length (Å)
C1-C2,1.496
C2=O3,1.210
C2-N4,1.401
N4-C5,1.385
C5=O6,1.211
C5-C7,1.518
C7-C8,1.522
C8-C9,1.524
C9-C10,1.529
C10-O11,1.425
C10-C12,1.523
C12-S13,1.807
S13-C14,1.810
C14-O15,1.417
O15-C16,1.415
C16-C17,1.508
C17-F18,1.361
C17-F19,1.358
C14-N20,1.443
N20-C21,1.464
C21-C22,1.528
C22-C7,1.534
C21-C10,1.538

angle,value (degrees)
C1-C2-O3,123.8
C1-C2-N4,118.5
O3-C2-N4,117.8
C2-N4-C5,130.0
N4-C5-O6,123.6
N4-C5-C7,113.2
O6-C5-C7,123.2
C5-C7-C8,110.9
C5-C7-C22,109.5
C8-C7-C22,110.3
C7-C8-C9,110.5
C8-C9-C10,114.0
C9-C10-O11,109.6
C9-C10-C12,110.7